Conformers (calculated, isolated molecules, atoms numbered as in the SMILES, hydrogens last, from a machine-learned potential, ±0.1 kcal/mol):

**O=S(=O)(c1nnc[nH]1)C1CCCCC1**

conformer: shape | energy above the lowest (kcal/mol)
- 1: O1-S2-C4-N5 -167°; O1-S2-C9-C10 48°; S2 on C9 equatorial | 0.00
- 2: O1-S2-C4-N5 -56°; O1-S2-C9-C10 172°; S2 on C9 equatorial | 0.10
- 3: O1-S2-C4-N5 -165°; O1-S2-C9-C10 -77° | 5.56
- 4: O1-S2-C4-N5 65°; O1-S2-C9-C10 63° | 5.69

**CP(C)n1c(Br)nc(B(O)O)c1/N=N\c1cc(B(O)O)ccn1**

- 1: C1-P2-N4-C5 -119°; N7-C8-B9-O10 22°; C8-B9-O10-H30 180°; C8-B9-O11-H31 17°; C8-C12-N13-N14 -64°; hydrogen bond O11-H···N23 1.84 Å | 0.00
- 2: C1-P2-N4-C5 133°; N7-C8-B9-O10 -39°; C8-B9-O10-H30 177°; C8-B9-O11-H31 164°; C8-C12-N13-N14 -50° | 5.43

**O=[N+]([O-])c1cnc(OCCS[C@H]2COc3ccncc3C2)nc1**

- 1: O1-N2-C4-C5 0°; N6-C7-O8-C9 -1°; C7-O8-C9-C10 78°; O8-C9-C10-S11 -160°; C9-C10-S11-C12 72° | 0.00
- 2: O1-N2-C4-C5 180°; N6-C7-O8-C9 180°; C7-O8-C9-C10 80°; O8-C9-C10-S11 177°; C9-C10-S11-C12 96° | 1.63
- 3: O1-N2-C4-C5 0°; N6-C7-O8-C9 180°; C7-O8-C9-C10 -81°; O8-C9-C10-S11 -176°; C9-C10-S11-C12 81° | 1.77
- 4: O1-N2-C4-C5 179°; N6-C7-O8-C9 179°; C7-O8-C9-C10 -82°; O8-C9-C10-S11 -178°; C9-C10-S11-C12 -72° | 1.90
- 5: O1-N2-C4-C5 1°; N6-C7-O8-C9 -180°; C7-O8-C9-C10 -180°; O8-C9-C10-S11 -176°; C9-C10-S11-C12 -70° | 2.34

**C=CC/C(Cc1ccc(C)cc1)=N/O**

- 1: C1-C2-C3-C4 118°; C2-C3-C4-C5 -66°; C3-C4-C5-C6 -75°; C4-C5-C6-C7 -68°; C4-N13-O14-H29 178° | 0.00
- 2: C1-C2-C3-C4 116°; C2-C3-C4-C5 -68°; C3-C4-C5-C6 -76°; C4-C5-C6-C7 114°; C4-N13-O14-H29 178° | 0.02
- 3: C1-C2-C3-C4 116°; C2-C3-C4-C5 -64°; C3-C4-C5-C6 -66°; C4-C5-C6-C7 -62°; C4-N13-O14-H29 179° | 0.05
- 4: C1-C2-C3-C4 -116°; C2-C3-C4-C5 67°; C3-C4-C5-C6 74°; C4-C5-C6-C7 -120°; C4-N13-O14-H29 -178° | 0.06
- 5: C1-C2-C3-C4 -16°; C2-C3-C4-C5 -74°; C3-C4-C5-C6 -77°; C4-C5-C6-C7 111°; C4-N13-O14-H29 178° | 0.78